Distorted molecules, calculated positions (Å), relaxed positions (Å), forces (eV/Å, ±0.009) and work on the way back, half of force times distance (eV). Atoms in the order of the SMILES, hydrogens last

**C=C(CO/C=C\[C@H]1CO1)NC(C)=O**

C1: at (0.960, 2.594, 1.674); relaxed (0.960, 2.594, 1.674); force (2.905, -2.169, -5.390); work (0.000)
C2: at (0.617, 1.387, 1.211); relaxed (0.617, 1.387, 1.211); force (0.094, 0.013, -0.118); work (0.000)
C3: at (-0.343, 0.515, 1.962); relaxed (-0.343, 0.515, 1.962); force (0.030, 0.017, -0.022); work (0.000)
O4: at (-1.280, -0.023, 1.024); relaxed (-1.280, -0.023, 1.024); force (-0.003, -0.004, 0.013); work (0.000)
C5: at (-1.811, -1.222, 1.371); relaxed (-1.811, -1.222, 1.371); force (0.007, 0.029, 0.007); work (0.000)
C6: at (-2.052, -2.173, 0.467); relaxed (-2.052, -2.173, 0.467); force (-0.005, -0.028, -0.032); work (0.000)
C7: at (-1.690, -2.122, -0.966); relaxed (-1.690, -2.122, -0.966); force (-0.008, -0.005, 0.007); work (0.000)
C8: at (-1.684, -0.899, -1.776); relaxed (-1.684, -0.899, -1.776); force (0.001, -0.003, 0.008); work (0.000)
O9: at (-0.451, -1.481, -1.334); relaxed (-0.451, -1.481, -1.334); force (0.014, -0.003, 0.003); work (0.000)
N10: at (1.115, 0.752, 0.068); relaxed (1.115, 0.752, 0.068); force (0.009, 0.021, 0.017); work (0.000)
C11: at (2.128, 1.202, -0.737); relaxed (2.128, 1.202, -0.737); force (0.007, 0.010, 0.022); work (0.000)
C12: at (2.390, 0.344, -1.952); relaxed (2.390, 0.344, -1.952); force (-0.019, -0.024, 0.011); work (0.000)
O13: at (2.775, 2.206, -0.507); relaxed (2.775, 2.206, -0.507); force (-0.007, -0.018, -0.022); work (0.000)
H14: at (0.535, 2.908, 2.464); relaxed (0.477, 2.950, 2.572); force (-3.009, 2.223, 5.584); work (0.435)
H15: at (1.707, 3.199, 1.194); relaxed (1.707, 3.199, 1.194); force (0.010, -0.066, -0.082); work (0.000)
H16: at (-0.859, 1.092, 2.729); relaxed (-0.859, 1.092, 2.729); force (-0.017, 0.005, 0.020); work (0.000)
H17: at (0.199, -0.311, 2.429); relaxed (0.199, -0.311, 2.429); force (-0.004, -0.004, 0.000); work (0.000)
H18: at (-2.051, -1.357, 2.420); relaxed (-2.051, -1.357, 2.420); force (-0.004, 0.002, 0.012); work (0.000)
H19: at (-2.530, -3.076, 0.818); relaxed (-2.530, -3.076, 0.818); force (-0.001, 0.001, 0.003); work (0.000)
H20: at (-1.841, -3.053, -1.498); relaxed (-1.841, -3.053, -1.498); force (-0.002, -0.001, 0.000); work (0.000)
H21: at (-1.858, -0.970, -2.841); relaxed (-1.858, -0.970, -2.841); force (-0.003, -0.003, -0.015); work (0.000)
H22: at (-1.931, 0.038, -1.298); relaxed (-1.931, 0.038, -1.298); force (-0.005, 0.015, 0.004); work (0.000)
H23: at (0.598, -0.057, -0.250); relaxed (0.598, -0.057, -0.250); force (-0.007, -0.032, -0.017); work (0.000)
H24: at (2.190, 0.942, -2.839); relaxed (2.190, 0.942, -2.839); force (-0.002, 0.008, -0.015); work (0.000)
H25: at (3.445, 0.081, -1.963); relaxed (3.445, 0.081, -1.963); force (0.006, -0.003, 0.002); work (0.000)
H26: at (1.782, -0.557, -1.980); relaxed (1.782, -0.557, -1.980); force (0.013, 0.019, 0.001); work (0.000)

Sum of the work: 0.435 eV. Energy above the relaxed shape: 0.384 eV

**CC(=O)[C@H]1C[C@H]1[SiH3]**

C1: at (-0.832, 0.164, 2.449); relaxed (-0.832, 0.164, 2.449); force (0.079, -0.043, 0.002); work (0.000)
C2: at (-0.674, 0.095, 0.956); relaxed (-0.674, 0.095, 0.956); force (-0.133, 0.059, -0.008); work (0.000)
O3: at (-1.542, 0.477, 0.194); relaxed (-1.542, 0.477, 0.194); force (0.055, -0.003, 0.096); work (0.000)
C4: at (0.592, -0.470, 0.432); relaxed (0.592, -0.470, 0.432); force (0.093, -0.095, 0.059); work (0.000)
C5: at (0.465, -1.469, -0.694); relaxed (0.465, -1.469, -0.694); force (-0.154, 0.134, -0.043); work (0.000)
C6: at (0.994, -0.099, -0.987); relaxed (0.994, -0.099, -0.987); force (0.793, -0.296, 0.557); work (0.000)
Si7: at (0.149, 1.172, -1.977); relaxed (0.027, 1.113, -2.033); force (-3.082, -1.582, -1.621); work (0.280)
H8: at (-0.057, 0.809, 2.865); relaxed (-0.057, 0.809, 2.865); force (-0.013, -0.007, 0.000); work (0.000)
H9: at (-1.812, 0.551, 2.704); relaxed (-1.812, 0.551, 2.704); force (-0.028, 0.009, -0.001); work (0.000)
H10: at (-0.693, -0.828, 2.881); relaxed (-0.693, -0.828, 2.881); force (-0.007, 0.022, -0.001); work (0.000)
H11: at (1.383, -0.638, 1.150); relaxed (1.383, -0.638, 1.150); force (-0.006, 0.002, 0.000); work (0.000)
H12: at (1.152, -2.300, -0.688); relaxed (1.152, -2.300, -0.688); force (0.040, 0.019, -0.032); work (0.000)
H13: at (-0.544, -1.689, -1.014); relaxed (-0.544, -1.689, -1.014); force (0.011, 0.036, -0.018); work (0.000)
H14: at (2.067, -0.054, -1.120); relaxed (2.067, -0.054, -1.120); force (0.123, -0.143, 0.117); work (0.000)
H15: at (-0.260, 2.377, -1.334); relaxed (-0.260, 2.377, -1.334); force (0.070, 0.832, 0.549); work (0.000)
H16: at (0.930, 1.439, -3.163); relaxed (0.930, 1.439, -3.163); force (0.655, 0.281, -0.329); work (0.000)
H17: at (-1.195, 0.520, -2.596); relaxed (-1.195, 0.520, -2.596); force (1.505, 0.774, 0.673); work (0.000)

Sum of the work: 0.280 eV. Energy above the relaxed shape: 0.303 eV

**CC#C/C=C/C=C/[N+](=O)[O-]**

C1: at (-3.946, -0.106, 2.059); relaxed (-3.934, -0.118, 2.087); force (0.252, 0.309, 0.915); work (0.012)
C2: at (-2.588, -0.271, 1.609); relaxed (-2.564, -0.264, 1.608); force (1.175, 0.075, -0.461); work (0.015)
C3: at (-1.443, -0.342, 1.210); relaxed (-1.433, -0.379, 1.197); force (0.575, -0.395, -0.148); work (0.011)
C4: at (-0.078, -0.545, 0.744); relaxed (-0.102, -0.536, 0.732); force (-2.281, 1.910, -1.273); work (0.044)
C5: at (0.382, 0.107, -0.367); relaxed (0.395, 0.108, -0.343); force (-0.046, -1.226, 1.787); work (0.021)
C6: at (1.734, -0.082, -0.778); relaxed (1.757, -0.079, -0.775); force (-0.274, -0.671, 0.932); work (-0.003)
C7: at (2.242, 0.542, -1.804); relaxed (2.273, 0.556, -1.831); force (1.840, 0.700, -1.355); work (0.052)
N8: at (3.638, 0.360, -2.208); relaxed (3.652, 0.340, -2.222); force (1.038, -1.951, 1.019); work (0.020)
O9: at (4.365, -0.445, -1.569); relaxed (4.341, -0.434, -1.571); force (-1.266, 1.134, -0.475); work (0.022)
O10: at (4.023, 0.943, -3.200); relaxed (4.035, 0.968, -3.202); force (-0.260, 0.574, -0.296); work (0.006)
H11: at (-4.091, -0.662, 2.979); relaxed (-4.090, -0.702, 2.992); force (-0.137, -0.153, 0.086); work (0.004)
H12: at (-4.629, -0.462, 1.325); relaxed (-4.639, -0.460, 1.333); force (-0.644, -0.157, -0.536); work (0.001)
H13: at (-4.136, 0.939, 2.296); relaxed (-4.152, 0.925, 2.309); force (-0.136, 0.015, -0.175); work (0.000)
H14: at (0.507, -1.203, 1.300); relaxed (0.538, -1.216, 1.283); force (1.070, -0.946, 0.709); work (0.017)
H15: at (-0.256, 0.770, -0.894); relaxed (-0.237, 0.790, -0.899); force (-0.452, 0.476, -0.420); work (0.002)
H16: at (2.370, -0.747, -0.223); relaxed (2.396, -0.758, -0.225); force (0.125, -0.213, 0.156); work (0.003)
H17: at (1.785, 1.251, -2.437); relaxed (1.768, 1.258, -2.474); force (-0.580, 0.518, -0.465); work (0.015)

Sum of the work: 0.239 eV. Energy above the relaxed shape: 0.241 eV

**CN(C)CC(=N)OCCC(=O)O**

C1: at (0.102, 0.713, -2.516); relaxed (0.126, 0.722, -2.532); force (1.412, 0.531, -0.853); work (0.026)
N2: at (1.002, -0.303, -1.992); relaxed (1.008, -0.314, -2.013); force (0.671, -0.715, -1.027); work (0.017)
C3: at (1.619, -1.098, -3.096); relaxed (1.584, -1.082, -3.105); force (-2.358, 1.459, -0.609); work (0.056)
C4: at (0.291, -1.179, -1.099); relaxed (0.299, -1.175, -1.090); force (1.824, -0.825, 0.427); work (0.008)
C5: at (0.172, -0.523, 0.232); relaxed (0.159, -0.536, 0.268); force (-0.764, -0.450, 2.325); work (0.050)
N6: at (0.868, 0.459, 0.689); relaxed (0.842, 0.445, 0.701); force (-2.744, -1.891, 1.490); work (0.058)
O7: at (-0.793, -1.191, 0.995); relaxed (-0.775, -1.150, 0.998); force (1.404, 1.179, -0.583); work (0.036)
C8: at (-0.924, -0.718, 2.353); relaxed (-0.923, -0.683, 2.348); force (0.965, 2.247, -1.196); work (0.043)
C9: at (-1.642, 0.652, 2.418); relaxed (-1.639, 0.670, 2.425); force (0.280, 0.398, 0.389); work (0.005)
C10: at (-0.943, 1.683, 3.341); relaxed (-0.931, 1.667, 3.324); force (0.849, -1.317, -1.489); work (0.028)
O11: at (-1.410, 2.186, 4.304); relaxed (-1.458, 2.177, 4.277); force (-1.102, 0.527, 1.110); work (0.009)
O12: at (0.317, 1.940, 2.991); relaxed (0.329, 1.946, 2.981); force (0.516, 0.088, -0.349); work (0.005)
H13: at (0.727, 1.391, -3.159); relaxed (0.694, 1.394, -3.172); force (-0.773, -0.488, 0.543); work (0.008)
H14: at (-0.293, 1.297, -1.693); relaxed (-0.292, 1.302, -1.712); force (-0.276, 0.041, -0.029); work (0.000)
H15: at (-0.680, 0.268, -3.136); relaxed (-0.702, 0.296, -3.118); force (-0.281, 0.095, 0.041); work (0.005)
H16: at (2.262, -1.816, -2.687); relaxed (2.281, -1.818, -2.710); force (1.076, -0.870, 0.430); work (0.006)
H17: at (0.840, -1.603, -3.725); relaxed (0.819, -1.605, -3.697); force (0.298, 0.053, 0.588); work (0.005)
H18: at (2.091, -0.424, -3.804); relaxed (2.128, -0.413, -3.766); force (0.472, 0.058, 0.278); work (0.014)
H19: at (-0.682, -1.428, -1.436); relaxed (-0.702, -1.457, -1.446); force (-1.225, -0.403, -0.478); work (0.020)
H20: at (0.868, -2.160, -0.984); relaxed (0.861, -2.100, -0.955); force (-0.754, 1.304, 0.024); work (0.042)
H21: at (1.462, 0.711, -0.022); relaxed (1.494, 0.722, -0.031); force (2.009, 0.939, -2.115); work (0.047)
H22: at (-1.473, -1.433, 2.850); relaxed (-1.507, -1.458, 2.833); force (-1.117, -1.617, 0.926); work (0.031)
H23: at (0.053, -0.607, 2.810); relaxed (0.064, -0.642, 2.808); force (0.248, -0.281, -0.077); work (0.006)
H24: at (-1.685, 1.081, 1.417); relaxed (-1.685, 1.097, 1.422); force (-0.003, -0.017, 0.028); work (0.000)
H25: at (-2.643, 0.547, 2.792); relaxed (-2.654, 0.556, 2.791); force (-0.441, -0.095, 0.034); work (0.002)
H26: at (0.582, 1.450, 2.175); relaxed (0.580, 1.439, 2.172); force (-0.187, 0.050, 0.168); work (0.000)

Sum of the work: 0.528 eV. Energy above the relaxed shape: 0.527 eV

**CS[C@@H]1C=C[C@@H](C=O)C=C1**

C1: at (1.310, 0.165, -2.399); relaxed (1.238, 0.273, -2.399); force (-2.494, -0.960, 0.772); work (0.038)
S2: at (-0.382, 1.111, -2.663); relaxed (-0.385, 1.029, -2.574); force (1.008, -1.666, 1.702); work (0.143)
C3: at (-1.072, 0.751, -0.889); relaxed (-1.054, 0.747, -0.890); force (3.912, 0.028, 0.429); work (0.035)
C4: at (-0.255, 1.551, 0.092); relaxed (-0.229, 1.475, 0.119); force (1.725, -2.510, 1.058); work (0.132)
C5: at (0.483, 0.825, 1.013); relaxed (0.439, 0.864, 1.101); force (-1.600, 0.592, -0.563); work (0.022)
C6: at (0.387, -0.701, 1.370); relaxed (0.354, -0.611, 1.368); force (-8.014, 4.114, -1.717); work (0.319)
C7: at (-0.204, -0.719, 2.731); relaxed (-0.256, -0.808, 2.748); force (0.438, -2.593, 3.184); work (0.131)
O8: at (0.326, -1.274, 3.736); relaxed (0.299, -1.352, 3.667); force (-1.171, 1.843, -2.871); work (0.043)
C9: at (-0.491, -1.466, 0.380); relaxed (-0.503, -1.329, 0.368); force (2.730, 7.660, 0.654); work (0.504)
C10: at (-1.040, -0.719, -0.554); relaxed (-1.165, -0.715, -0.614); force (-2.567, -0.066, -2.241); work (0.228)
H11: at (1.068, -0.997, -2.109); relaxed (1.152, -0.785, -2.165); force (0.829, 3.087, -0.962); work (0.389)
H12: at (1.816, 0.720, -1.604); relaxed (1.822, 0.777, -1.632); force (-0.063, -0.471, -0.094); work (-0.012)
H13: at (1.779, 0.363, -3.348); relaxed (1.733, 0.389, -3.360); force (0.337, -0.542, -0.239); work (-0.013)
H14: at (-2.005, 1.168, -0.905); relaxed (-2.047, 1.196, -0.964); force (-2.711, 0.499, -0.389); work (0.075)
H15: at (-0.087, 2.606, -0.071); relaxed (-0.141, 2.546, -0.011); force (-0.123, 0.033, 0.147); work (0.007)
H16: at (1.117, 1.308, 1.736); relaxed (1.051, 1.448, 1.776); force (0.236, 0.492, -0.064); work (0.025)
H17: at (1.285, -0.880, 1.486); relaxed (1.352, -1.054, 1.411); force (8.659, -3.056, 0.635); work (0.532)
H18: at (-1.239, -0.374, 2.809); relaxed (-1.279, -0.402, 2.852); force (-0.084, 0.370, 0.079); work (-0.002)
H19: at (-0.611, -2.396, 0.551); relaxed (-0.600, -2.401, 0.491); force (-1.088, -6.370, 0.595); work (-0.008)
H20: at (-1.734, -1.199, -1.234); relaxed (-1.778, -1.290, -1.297); force (0.044, -0.486, -0.115); work (0.025)

Sum of the work: 2.613 eV. Energy above the relaxed shape: 2.611 eV